Geometry, calculated (isolated molecules, Å, at the energy minimum)

**N#CC/C=C/C=C/[C@H]1CO1, C8H9NO**

Rotational constants (GHz): 4.010, 0.422, 0.392

19
N#CC/C=C/C=C/[C@H]1CO1 C8H9NO
N -2.25 3.72 -0.23
C -1.17 3.58 -0.61
C 0.20 3.37 -1.09
C 0.68 1.96 -0.90
C -0.03 0.96 -0.36
C 0.48 -0.38 -0.19
C -0.22 -1.38 0.35
C 0.31 -2.74 0.54
C -0.19 -3.61 1.61
O -0.61 -3.81 0.26
H 0.85 4.07 -0.57
H 0.23 3.64 -2.15
H 1.70 1.77 -1.23
H -1.04 1.15 -0.02
H 1.50 -0.58 -0.53
H -1.24 -1.21 0.69
H 1.31 -2.91 0.16
H 0.46 -4.37 2.01
H -0.96 -3.23 2.27

**N#CC/C=C/C=C\[C@H]1CO1, C8H9NO**

Rotational constants (GHz): 4.502, 0.399, 0.391

19
N#CC/C=C/C=C\[C@H]1CO1 C8H9NO
N -4.73 -1.77 0.44
C -3.80 -1.59 -0.24
C -2.62 -1.38 -1.08
C -1.35 -1.53 -0.30
C -0.41 -0.57 -0.22
C 0.82 -0.75 0.52
C 1.81 0.16 0.64
C 1.83 1.50 0.05
C 2.55 2.59 0.71
O 3.12 1.94 -0.42
H -2.69 -0.38 -1.52
H -2.66 -2.10 -1.89
H -1.20 -2.47 0.22
H -0.58 0.37 -0.74
H 0.94 -1.70 1.02
H 2.68 -0.10 1.23
H 1.02 1.77 -0.62
H 2.23 3.61 0.54
H 3.04 2.39 1.66

**N#CC/C=C\C=C\[C@H]1CO1, C8H9NO**

Rotational constants (GHz): 3.957, 0.420, 0.400

19
N#CC/C=C\C=C\[C@H]1CO1 C8H9NO
N 0.98 1.46 -4.45
C 1.09 0.62 -3.67
C 1.21 -0.45 -2.67
C -0.14 -0.96 -2.24
C -0.65 -0.87 -1.01
C -0.03 -0.24 0.14
C -0.62 -0.19 1.35
C -0.01 0.47 2.51
C -0.85 1.06 3.56
O -0.19 -0.19 3.77
H 1.79 -0.08 -1.84
H 1.79 -1.26 -3.13
H -0.72 -1.45 -3.01
H -1.63 -1.29 -0.84
H 0.95 0.23 0.03
H -1.59 -0.65 1.50
H 0.98 0.88 2.37
H -0.46 1.89 4.15
H -1.92 1.00 3.47

**N#CC/C=C/C=C\CO, C7H9NO**

Rotational constants (GHz): 2.900, 0.694, 0.572

18
N#CC/C=C/C=C\CO C7H9NO
N 1.29 2.17 2.53
C 1.79 2.02 1.49
C 2.39 1.81 0.18
C 1.62 0.85 -0.68
C 0.49 0.23 -0.32
C -0.21 -0.69 -1.20
C -1.36 -1.33 -0.92
C -2.16 -1.21 0.33
O -2.58 -2.52 0.69
H 2.48 2.78 -0.31
H 3.41 1.44 0.33
H 2.04 0.68 -1.67
H 0.08 0.41 0.66
H 0.25 -0.87 -2.17
H -1.78 -2.00 -1.66
H -3.03 -0.57 0.14
H -1.58 -0.75 1.13
H -3.15 -2.45 1.45

**N#CC/C=C\C=C/CO, C7H9NO**

Rotational constants (GHz): 2.025, 1.512, 0.964

18
N#CC/C=C\C=C/CO C7H9NO
N -0.49 2.10 2.27
C 0.09 1.86 1.30
C 0.80 1.52 0.07
C 1.71 0.34 0.26
C 1.56 -0.86 -0.32
C 0.49 -1.27 -1.23
C -0.83 -1.24 -1.00
C -1.48 -0.80 0.27
O -2.22 0.38 0.00
H 1.38 2.39 -0.24
H 0.05 1.32 -0.69
H 2.57 0.50 0.91
H 2.34 -1.59 -0.15
H 0.82 -1.68 -2.18
H -1.50 -1.57 -1.78
H -2.15 -1.59 0.62
H -0.73 -0.63 1.04
H -2.42 0.81 0.84

**N#CC/C=C\C=C/Cl, C6H6ClN**

Rotational constants (GHz): 6.032, 0.560, 0.551

14
N#CC/C=C\C=C/Cl C6H6ClN
N 3.20 1.86 0.75
C 2.58 0.93 0.46
C 1.78 -0.23 0.08
C 0.73 0.13 -0.95
C -0.59 0.07 -0.77
C -1.27 -0.32 0.45
C -2.60 -0.38 0.61
Cl -3.73 -0.01 -0.64
H 2.45 -0.98 -0.33
H 1.34 -0.66 0.98
H 1.11 0.46 -1.90
H -1.23 0.35 -1.60
H -0.69 -0.57 1.33
H -3.07 -0.66 1.54